Bond lengths and angles, calculated (gas phase, atoms numbered as in the SMILES, hydrogens last)

**N[C@@H]1N[C@H]1CCl**

bond    length (Å)
N1-C2   1.432
C2-N3   1.467
N3-C4   1.474
C4-C5   1.493
C5-Cl6  1.790
C4-C2   1.470

angle      value (degrees)
N1-C2-N3   116.7
N1-C2-C4   116.7
N3-C2-C4   60.2
C2-N3-C4   60.0
N3-C4-C5   114.2
N3-C4-C2   59.8
C5-C4-C2   120.9
C4-C5-Cl6  110.3

**N[C@@H]1N[C@@H]1CO**

bond   length (Å)
N1-C2  1.419
C2-N3  1.487
N3-C4  1.480
C4-C5  1.513
C5-O6  1.413
C4-C2  1.470

angle     value (degrees)
N1-C2-N3  121.0
N1-C2-C4  122.1
N3-C2-C4  60.1
C2-N3-C4  59.4
N3-C4-C5  113.7
N3-C4-C2  60.5
C5-C4-C2  122.4
C4-C5-O6  111.7

**N[C@@H]1N[C@@H]1F**

bond   length (Å)
N1-C2  1.416
C2-N3  1.493
N3-C4  1.433
C4-F5  1.362
C4-C2  1.464

angle     value (degrees)
N1-C2-N3  119.1
N1-C2-C4  120.0
N3-C2-C4  57.9
C2-N3-C4  60.0
N3-C4-F5  114.5
N3-C4-C2  62.1
F5-C4-C2  118.1

**N[C@@H]1N[C@H]1F**

bond   length (Å)
N1-C2  1.431
C2-N3  1.478
N3-C4  1.431
C4-F5  1.358
C4-C2  1.465

angle     value (degrees)
N1-C2-N3  117.3
N1-C2-C4  117.1
N3-C2-C4  58.2
C2-N3-C4  60.4
N3-C4-F5  115.2
N3-C4-C2  61.4
F5-C4-C2  119.8